# Geometry, calculated (gas phase, Å, at the energy minimum)

41
C15H20N4OS
H -2.0151 1.0527 -2.9368
H -2.8181 -1.1755 -3.6298
C -1.7999 -0.8736 -3.8956
H 2.1099 0.9496 0.5797
C -1.9595 -1.2567 0.4369
C -0.0401 0.4389 -0.9102
C -2.2661 -0.5530 -0.8735
C 0.4059 2.2762 0.6642
C 4.0372 -2.0315 0.8045
C 0.2771 -0.1440 0.4684
H -0.7417 -0.9351 2.1991
H -0.3542 0.5951 -3.3513
H -0.2933 2.5800 1.4407
C -0.9927 -0.4247 1.2671
C -0.3475 1.9300 -0.6384
H 4.7622 -2.0529 0.0050
H -2.9364 -1.1633 -1.4774
H -0.0341 2.5524 -1.4745
C 2.7380 -1.0772 2.2472
C 1.1366 0.9832 1.0706
H -2.8870 -1.4277 0.9842
H -2.7919 0.3941 -0.6702
N -1.0424 -0.3335 -1.6356
H -0.1657 3.1512 4.9374
H -1.4769 0.5173 1.5442
N 2.1020 -0.1562 3.0595
C -1.3010 0.2170 -2.9620
H 0.8756 0.3852 -1.5058
H 0.8431 -1.0711 0.3596
N 3.6037 -0.8334 1.2930
C 0.2817 2.4777 4.2482
H -1.5182 -2.2320 0.2200
H -0.6320 -2.0329 -2.9452
H -1.8256 -0.4977 -4.9175
N 3.5754 -3.1568 1.2956
O -0.9276 -1.9825 -3.8633
S 2.5235 -2.7643 2.5063
C 0.8024 1.7020 3.4846
C 1.4024 0.7935 2.5473
H -1.4191 2.0833 -0.5113
H 1.1095 3.0962 0.5348
SMILES: C#C/C(=N/c1ncns1)[C@@H]1CC[C@H]2[C@@H]1CCCN2CCO

41
C14H17N5O4S
H -0.6985 -0.1963 -3.1328
C -2.4872 -0.4034 1.5100
H 1.2538 0.5817 -2.0876
C -0.8765 0.7064 -2.5515
C 2.1845 -1.6706 0.4152
C -0.8091 0.4934 -0.1912
O 2.3925 1.5158 -0.0783
S 3.1549 -1.6081 1.8083
C 1.0301 -0.9373 0.6908
N -0.0515 -0.7719 -0.1312
N -1.6821 0.3940 -1.3464
N 2.0902 -0.6326 2.6367
H 3.9678 -3.7312 -0.2423
H 4.2077 -3.1920 -1.9242
H -1.8808 -1.2917 1.6725
H -3.0091 -0.1770 2.4381
C 0.1183 1.6702 -0.6337
H -2.3955 1.1024 -1.2362
H -3.2222 -0.6127 0.7341
C -0.5750 -1.9538 -0.8143
H -0.4772 2.5765 -0.5656
O 2.0475 -1.9270 -1.9138
H 4.7828 -2.2035 -0.5641
C -3.0596 2.9058 3.5318
N 1.0332 -0.3781 1.9456
C 0.4524 1.3153 -2.0660
H -1.4363 1.4009 -3.1745
H -0.3554 -1.9540 -1.8785
C 2.6703 -2.1476 -0.8923
C -1.5820 0.7683 1.1119
H -3.3111 3.2602 4.5014
O -2.8015 2.6147 0.1050
H 0.7545 2.1857 -2.6433
H -0.0993 -2.8264 -0.3720
C -2.4153 2.0339 1.1015
H -0.8435 0.8974 1.9031
C 3.9919 -2.8702 -0.9106
O 1.0679 2.6089 1.2462
N 1.2955 1.9509 0.2405
H -1.6482 -2.0186 -0.6653
C -2.7790 2.5214 2.4234
SMILES: C#CC(=O)[C@@H](C)[C@@]1(N(C)c2nnsc2C(C)=O)NCC[C@@H]1[N+](=O)[O-]

41
C14H17N5O4S
N -0.4405 -0.0096 -0.1843
O 3.9061 -0.6166 -0.7650
O -2.0017 2.1303 -1.7859
N -0.5297 2.0042 2.6669
H -1.5602 -0.0764 -1.9909
H -4.0398 3.5584 -1.4859
C -1.5003 -0.5673 -1.0224
N 1.0419 -1.3422 -1.4238
C -0.3497 -2.3721 1.2203
H -3.4408 4.1430 0.0822
O 3.6719 0.0734 1.2772
H -2.4482 -0.4267 -0.5033
C -3.6719 3.2564 -0.5107
H -4.4408 2.6969 0.0221
H 2.8105 1.3070 -1.9975
H 0.5098 -0.0830 -3.0288
C 0.9953 -1.6642 1.0453
H 2.0954 -3.3137 1.8559
H 1.7861 -2.0199 -1.3517
H 1.8309 -3.4446 0.1310
C 2.0716 -2.7442 0.9280
C 1.3841 -0.3171 -2.4240
H 3.0656 -2.3382 0.7704
H 1.7526 1.2517 0.5456
C -1.7530 1.9558 0.5377
S -1.8233 2.8204 2.0060
H -2.7386 -0.9016 3.6708
C -0.7491 0.9964 0.6795
H 1.1172 1.7345 -1.7241
H 1.1662 -1.0505 1.9292
C -2.4410 2.4069 -0.6854
H 2.1602 -0.7041 -3.0781
C 1.8514 0.9346 -1.6483
O -0.6265 -3.3882 0.6218
C 0.8859 -0.6814 -0.1527
C -2.0646 -1.3181 2.9625
H -1.3184 -1.6267 -1.1596
C 1.9281 0.4875 -0.1997
C -1.2960 -1.7922 2.1618
N 3.2851 -0.0483 0.1255
N -0.0819 1.0890 1.8826
SMILES: C#CC(=O)[C@@H](C)[C@]1(N(C)c2nnsc2C(C)=O)NCC[C@@H]1[N+](=O)[O-]

36
C13H18O3S2
H -3.2926 0.4332 0.8204
H 1.8946 2.9057 -1.9058
C 0.9144 0.3990 0.3182
H -3.8387 -1.9094 1.4328
C -2.9191 -0.3879 0.2081
H 0.2401 2.1486 1.3977
O 3.0935 1.3595 -0.2390
C -3.7350 -1.6599 0.3761
H 2.6850 3.2204 0.5587
H -0.4304 -1.2291 -1.5708
H 3.4020 -2.8390 -1.9241
H -3.2271 -3.7504 -0.0500
H 0.7724 3.0670 -0.5539
H -2.9565 -0.0751 -0.8375
C -1.4579 -0.6928 0.5664
C 3.1505 2.2698 0.8252
S 2.3970 1.6227 2.3341
C -0.5127 0.1843 -0.2719
H -1.2772 -0.5347 1.6273
H 0.3208 2.1128 -1.9690
C 2.2601 -1.6783 -0.3443
H 1.9383 0.4280 -1.5628
H 0.2605 0.6700 2.3653
H 4.2004 2.4365 1.0496
C 2.8631 -2.2926 -1.1895
C 1.1458 2.3819 -1.3137
C 1.7774 1.1200 -0.7411
S -1.2224 -2.4890 0.2502
H -2.9852 -2.6346 -1.4073
C -2.9289 -2.7416 -0.3247
O -0.4709 -0.2614 -1.6089
H -4.7320 -1.5632 -0.0542
C 1.5165 -0.9614 0.6790
O 1.3272 -1.4686 1.7642
H -0.9651 1.1797 -0.3050
C 0.7920 1.2299 1.6001
SMILES: C#CC(=O)[C@@]1([C@@H](O)[C@H]2CCCS2)CSCO[C@@H]1C

36
C13H18O3S2
S -0.1183 -1.9617 1.5918
O 0.8002 2.3226 -1.6917
H 1.1287 1.1194 3.0546
C 0.2400 0.6850 0.6565
C -0.1067 0.2244 -0.7910
H -0.1538 -0.2977 4.8315
C 1.0273 -0.5990 -1.4175
C -0.9525 1.2503 -3.0160
H -0.9955 2.1906 -3.5625
H -1.5748 -3.7993 -2.6386
S 2.5834 0.3192 -1.4990
H -1.5772 -2.1307 3.4941
C -1.4644 -1.8342 -1.5094
H -0.3760 0.5372 -3.6022
O -0.8402 1.3503 1.2723
H -1.6595 0.9179 0.9983
H 2.6684 2.5002 -2.4104
C -0.5389 -1.8367 3.3607
H 1.8315 -0.6430 1.1441
H 1.6134 1.4487 -3.3793
H -1.9669 0.8649 -2.9266
O -2.4498 -0.0953 -0.3504
H 1.8507 -0.4463 3.4445
H 1.0230 1.4372 0.5462
H 0.0982 -2.5230 3.9162
H 0.7535 -0.9161 -2.4224
C 1.8856 1.7484 -2.3657
C 0.8458 -0.4089 1.5446
C -1.4224 -0.5588 -0.8136
H -1.0756 2.1153 -1.0654
C -0.2771 -0.3895 3.7519
C 0.9789 0.0412 3.0046
C -1.5177 -2.8752 -2.1171
H -1.1118 0.2351 3.4434
H 1.2215 -1.5040 -0.8435
C -0.3711 1.5116 -1.6331
SMILES: C#CC(=O)[C@@]1([C@@H](O)[C@H]2CCCS2)CSCO[C@H]1C

30
C10H14ClFN2O2
C 3.6701 -1.3974 -3.0267
O -1.4163 3.6488 1.6157
C -1.0796 1.2317 1.7992
C 2.9972 -0.8573 -2.1841
C 2.1831 -0.2359 -1.1551
H -0.1490 1.4518 2.3269
C -0.7609 -1.6761 0.7084
H 4.2753 -1.8559 -3.7704
H -1.8260 -1.4649 0.6884
H 0.8634 -0.2781 1.0502
H 1.2490 -2.7123 -1.6575
H -2.3473 2.4918 2.9765
H -1.0319 3.5208 0.7383
H 0.8054 2.1453 0.0438
N 0.8955 -2.2512 -0.8306
H -1.1371 -2.7716 -1.1294
H -0.0706 1.8357 -1.2943
C -0.3899 -2.7357 -0.3320
C -2.0261 2.4167 1.9389
N -0.1401 2.0252 -0.3016
C 0.8010 -0.8521 -0.9559
C 0.0638 -0.4236 0.3214
H -0.2750 -3.7305 0.0902
H -1.5295 0.3541 2.2674
Cl -0.1112 -0.3580 -2.5098
H -2.9153 2.2448 1.3262
H -0.4932 -2.0069 1.7090
F -1.9455 0.6690 -0.3174
O 2.5873 0.6871 -0.4876
C -0.7467 0.8846 0.3519
SMILES: C#CC(=O)[C@@]1(Cl)NCC[C@@H]1[C@@](N)(F)CCO